## Conformers (calculated, gas phase, atoms numbered as in the SMILES, hydrogens last, machine-learned potential, ±0.4 kJ/mol)

### O=C(O)c1ccc(/C(=C/N=C/c2ncon2)OC(F)(F)F)cc1O

conformer	shape	energy above the lowest (kJ/mol)
1	O1-C2-O3-H25 0°; O1-C2-C4-C5 -180°; C6-C7-C8-C9 27°; C8-C9-N10-C11 179°; N10-C11-C12-N13 0°; hydrogen bond O24-H···O1 1.76 Å	0.0
2	O1-C2-O3-H25 0°; O1-C2-C4-C5 180°; C6-C7-C8-C9 150°; C8-C9-N10-C11 -178°; N10-C11-C12-N13 179°; hydrogen bond O24-H···O1 1.75 Å	3.9
3	O1-C2-O3-H25 0°; O1-C2-C4-C5 -180°; C6-C7-C8-C9 -157°; C8-C9-N10-C11 -178°; N10-C11-C12-N13 -1°; hydrogen bond O24-H···O1 1.75 Å	4.1
4	O1-C2-O3-H25 0°; O1-C2-C4-C5 179°; C6-C7-C8-C9 157°; C8-C9-N10-C11 178°; N10-C11-C12-N13 180°; hydrogen bond O24-H···O1 1.75 Å	8.7

### O=C(O)c1ccc(/C(=C/N=C\c2ncon2)OC(F)(F)F)cc1O

conformer	shape	energy above the lowest (kJ/mol)
1	O1-C2-O3-H25 0°; O1-C2-C4-C5 -179°; C6-C7-C8-C9 -154°; C8-C9-N10-C11 164°; N10-C11-C12-N13 -2°; hydrogen bond O24-H···O1 1.75 Å	0.0
2	O1-C2-O3-H25 0°; O1-C2-C4-C5 -179°; C6-C7-C8-C9 -8°; C8-C9-N10-C11 -180°; N10-C11-C12-N13 -180°; hydrogen bond O24-H···O1 1.76 Å	5.4
3	O1-C2-O3-H25 0°; O1-C2-C4-C5 180°; C6-C7-C8-C9 9°; C8-C9-N10-C11 -179°; N10-C11-C12-N13 -2°; hydrogen bond O24-H···O1 1.76 Å	5.5
4	O1-C2-O3-H25 0°; O1-C2-C4-C5 -180°; C6-C7-C8-C9 162°; C8-C9-N10-C11 -178°; N10-C11-C12-N13 -178°; hydrogen bond O24-H···O1 1.75 Å	5.7
5	O1-C2-O3-H25 0°; O1-C2-C4-C5 0°; C6-C7-C8-C9 -154°; C8-C9-N10-C11 159°; N10-C11-C12-N13 177°	16.9

### O=C(O)c1ccc(/C(=C\N=C/c2ncon2)OC(F)(F)F)cc1O

conformer	shape	energy above the lowest (kJ/mol)
1	O1-C2-O3-H25 0°; O1-C2-C4-C5 179°; C6-C7-C8-C9 151°; C8-C9-N10-C11 168°; N10-C11-C12-N13 -1°; hydrogen bond O24-H···O1 1.76 Å	0.0
2	O1-C2-O3-H25 0°; O1-C2-C4-C5 -180°; C6-C7-C8-C9 -31°; C8-C9-N10-C11 173°; N10-C11-C12-N13 176°; hydrogen bond O24-H···O1 1.76 Å	1.3
3	O1-C2-O3-H25 0°; O1-C2-C4-C5 179°; C6-C7-C8-C9 145°; C8-C9-N10-C11 173°; N10-C11-C12-N13 179°; hydrogen bond O24-H···O1 1.76 Å	2.2
4	O1-C2-O3-H25 0°; O1-C2-C4-C5 -180°; C6-C7-C8-C9 -36°; C8-C9-N10-C11 179°; N10-C11-C12-N13 176°; hydrogen bond O24-H···O1 1.76 Å	2.4
5	O1-C2-O3-H25 0°; O1-C2-C4-C5 -180°; C6-C7-C8-C9 -46°; C8-C9-N10-C11 -59°; N10-C11-C12-N13 -31°; hydrogen bond O24-H···O1 1.75 Å	14.6

### CS/C=C/C(=O)CC(=O)O

conformer	shape	energy above the lowest (kJ/mol)
1	C1-S2-C3-C4 -180°; C3-C4-C5-O6 0°; C4-C5-C7-C8 -180°; C5-C7-C8-O9 180°; C7-C8-O10-H18 0°; hydrogen bond O10-H···O6 1.70 Å	0.0
2	C1-S2-C3-C4 179°; C3-C4-C5-O6 180°; C4-C5-C7-C8 -180°; C5-C7-C8-O9 180°; C7-C8-O10-H18 0°; hydrogen bond O10-H···O6 1.69 Å	3.2
3	C1-S2-C3-C4 179°; C3-C4-C5-O6 -178°; C4-C5-C7-C8 67°; C5-C7-C8-O9 -108°; C7-C8-O10-H18 -178°	4.2
4	C1-S2-C3-C4 -180°; C3-C4-C5-O6 -1°; C4-C5-C7-C8 -56°; C5-C7-C8-O9 85°; C7-C8-O10-H18 178°	6.0